Reaction enthalpies from bond strengths (calculated, isolated molecules, 298.15 K, bond dissociation enthalpies in kcal/mol, from a machine-learned potential, ±0.5 kcal/mol)

CC#CC(O)(C#N)CCC + hydrogen bromide, Br -> CCCC(O)(Br)C#N + propyne, C#CC
Broken: C-C in CC#CC(O)(C#N)CCC 107.3, Br-H in hydrogen bromide, Br 87.2
Formed: C-Br in CCCC(O)(Br)C#N 55.6, C-H in propyne, C#CC 133.4
ΔH = 194.5 - 189.0 = 5.5 kcal/mol